## Bond dissociation enthalpy by substituent, computed (isolated molecules, 298.15 K, ±0.6 kcal/mol)

| substituent | molecule | product | bond dissociation enthalpy (kcal/mol) |
| --- | --- | --- | --- |
| vinyl | C=Cc1ccc2cc(C(=O)O)oc2c1 | C=Cc1c[c]c2cc(C(=O)O)oc2c1 + [H] | 113.7 |
| bromo | O=C(O)c1cc2ccc(Br)cc2o1 | O=C(O)c1cc2[c]cc(Br)cc2o1 + [H] | 114.0 |
| mercapto | O=C(O)c1cc2ccc(S)cc2o1 | O=C(O)c1cc2[c]cc(S)cc2o1 + [H] | 113.8 |
| acetyl | CC(=O)c1ccc2cc(C(=O)O)oc2c1 | CC(=O)c1c[c]c2cc(C(=O)O)oc2c1 + [H] | 113.7 |
| phenyl | O=C(O)c1cc2ccc(-c3ccccc3)cc2o1 | O=C(O)c1cc2[c]cc(-c3ccccc3)cc2o1 + [H] | 113.7 |
| methoxy | COc1ccc2cc(C(=O)O)oc2c1 | COc1c[c]c2cc(C(=O)O)oc2c1 + [H] | 113.8 |
| ethynyl | C#Cc1ccc2cc(C(=O)O)oc2c1 | C#Cc1c[c]c2cc(C(=O)O)oc2c1 + [H] | 114.0 |
| methylsulfonyl | CS(=O)(=O)c1ccc2cc(C(=O)O)oc2c1 | CS(=O)(=O)c1c[c]c2cc(C(=O)O)oc2c1 + [H] | 114.3 |
| trifluoromethyl | O=C(O)c1cc2ccc(C(F)(F)F)cc2o1 | O=C(O)c1cc2[c]cc(C(F)(F)F)cc2o1 + [H] | 114.4 |
| methyl | Cc1ccc2cc(C(=O)O)oc2c1 | Cc1c[c]c2cc(C(=O)O)oc2c1 + [H] | 113.6 |
| formyl | O=Cc1ccc2cc(C(=O)O)oc2c1 | O=Cc1c[c]c2cc(C(=O)O)oc2c1 + [H] | 113.9 |
| nitro | O=C(O)c1cc2ccc([N+](=O)[O-])cc2o1 | O=C(O)c1cc2[c]cc([N+](=O)[O-])cc2o1 + [H] | 114.6 |
| acetoxy | CC(=O)Oc1ccc2cc(C(=O)O)oc2c1 | CC(=O)Oc1c[c]c2cc(C(=O)O)oc2c1 + [H] | 114.1 |
| H | O=C(O)c1cc2ccccc2o1 | O=C(O)c1cc2[c]cccc2o1 + [H] | 113.8 |
| cyano | N#Cc1ccc2cc(C(=O)O)oc2c1 | N#Cc1c[c]c2cc(C(=O)O)oc2c1 + [H] | 114.5 |
| amino | Nc1ccc2cc(C(=O)O)oc2c1 | Nc1c[c]c2cc(C(=O)O)oc2c1 + [H] | 113.6 |
| hydroxy | O=C(O)c1cc2ccc(O)cc2o1 | O=C(O)c1cc2[c]cc(O)cc2o1 + [H] | 113.9 |
| fluoro | O=C(O)c1cc2ccc(F)cc2o1 | O=C(O)c1cc2[c]cc(F)cc2o1 + [H] | 114.2 |
| acetamido | CC(=O)Nc1ccc2cc(C(=O)O)oc2c1 | CC(=O)Nc1c[c]c2cc(C(=O)O)oc2c1 + [H] | 113.9 |
| cyclopropyl | O=C(O)c1cc2ccc(C3CC3)cc2o1 | O=C(O)c1cc2[c]cc(C3CC3)cc2o1 + [H] | 113.6 |